Calculated geometry (gas phase, Å, at the energy minimum)

31
C13H15NO2
O 1.1910 1.7275 -2.7451
H -2.1093 -1.1562 3.0581
N -4.6292 -0.3307 3.0420
H 5.1955 -0.9075 -1.0781
H -0.2896 2.0668 -2.2754
C -1.3897 -0.1866 1.2918
C -3.9418 0.8689 1.0548
H -5.3937 0.3177 3.1185
C 3.0127 -1.1286 -1.3786
C 2.8723 0.2483 -1.9677
C 0.5722 0.4445 -0.8799
H 2.3599 -1.8800 -1.8035
C -2.9719 1.1821 0.1179
C -0.6755 1.0086 -0.7941
H 0.8716 -0.3215 -0.1874
C -1.6797 0.6585 0.2163
O -1.0658 1.9347 -1.6569
H 3.5423 0.9365 -1.4419
C 1.4877 0.8583 -1.9041
H -3.2095 1.8389 -0.7051
C 3.3377 -1.2877 0.0804
C 4.3754 -1.6009 -0.9627
H -4.2906 -0.6268 3.9413
H 4.6288 -2.6364 -1.1285
H 3.1730 0.2653 -3.0155
H 3.4658 -0.3842 0.6593
C -3.6458 0.0255 2.1285
H 2.8964 -2.1140 0.6168
C -2.3535 -0.5001 2.2328
H -4.9390 1.2778 0.9572
H -0.3978 -0.5985 1.4090
SMILES: Nc1ccc(/C(O)=C/C(=O)CC2CC2)cc1

26
C11H11NO3
H 3.0342 3.3481 0.0368
C -0.4570 0.3225 0.9740
C -2.1648 -1.4683 0.4921
C -0.4100 1.7160 1.0731
H 0.3243 -2.9138 -2.2793
C -1.6676 -2.0251 -0.7668
O -2.4050 0.0931 2.2452
H 0.7903 3.4792 0.8991
H 0.7111 -1.4490 0.6587
H 3.8092 1.8983 -0.2515
O -1.9146 -3.1839 -1.0627
C 0.7695 2.3991 0.8370
H 2.8055 -0.2413 0.2209
C -0.9474 -1.1692 -1.7990
C 0.7217 -0.3675 0.6872
N 3.1327 2.3857 0.3109
H -1.3088 2.2616 1.3222
C 1.9407 1.7050 0.5106
O 1.3395 -1.1899 -2.5202
H -1.6051 -1.1869 -2.6732
H -3.2581 -0.3493 2.2903
H -0.7744 -0.1390 -1.5068
H -3.0058 -2.0228 0.8944
C 0.3467 -1.8133 -2.2338
C -1.7118 -0.3989 1.1863
C 1.9049 0.3096 0.4548
SMILES: Nc1ccc(/C(O)=C\C(=O)CC=O)cc1

27
C11H12FNO2
H 0.5106 -2.3507 5.4037
C -0.2609 0.4657 -1.1474
H 1.4984 1.9373 -0.8383
H 1.8949 0.7863 2.2459
O 0.8272 2.2096 -2.2908
C 0.2621 -1.9411 3.4296
C -0.5097 -2.2223 2.2967
H -2.0321 1.4360 -3.0816
C 1.2212 -0.0570 2.2615
C 0.4448 -0.3271 1.1309
C -0.0723 1.3511 -2.2604
C -0.4187 -1.4264 1.1699
C 1.1315 -0.8478 3.3939
N 0.2094 -2.7695 4.5408
H 0.3317 1.9454 -4.9549
H -1.0654 -0.2494 -1.1832
H 1.7406 -0.6217 4.2593
H -1.0171 0.1928 -3.7808
C 0.5570 0.5344 -0.0497
O 1.5360 1.4269 0.0152
F -1.5787 1.9877 -5.5864
C -1.0184 1.2260 -3.4293
H -1.0224 -1.6769 0.3099
H -0.6411 -3.2951 4.6459
H -1.1763 -3.0746 2.3032
H -0.6939 3.2002 -4.2450
C -0.6581 2.1600 -4.5587
SMILES: Nc1ccc(/C(O)=C/C(=O)CCF)cc1

24
C10H10BrNO2
O 2.4449 -1.7297 1.3428
H -2.0794 3.4251 -2.4572
H -0.6252 -5.1481 0.0658
C 1.0824 1.0573 -0.4561
H 0.1166 -0.0856 2.6075
H -0.6041 3.3312 -3.2123
C -1.0353 1.1979 0.6420
H -2.5892 2.2216 -0.4276
C 0.8628 -0.0054 1.8149
H 1.7500 0.4803 2.2174
H -1.6725 0.9896 1.4923
C 0.1555 -2.2709 0.9835
C 0.5726 1.7548 -1.5398
H -0.8405 -1.8475 0.9914
H 2.1141 0.7283 -0.4723
C 0.2335 -3.5554 0.6160
C 0.2890 0.7698 0.6558
C 1.2749 -1.4001 1.3764
C -1.5562 1.8984 -0.4394
C -0.7561 2.1879 -1.5440
N -1.2867 2.8393 -2.6602
Br 1.8176 -4.5558 0.5007
H 1.2044 1.9648 -2.3932
O -0.8732 -4.2477 0.2955
SMILES: Nc1ccc(CC(=O)/C=C(/O)Br)cc1

27
C11H11F2NO2
H -2.4904 -3.0596 -0.7207
C 1.1714 3.5984 1.4967
O -0.9562 2.9046 2.4000
H -0.6834 3.6531 2.9412
F 2.1017 2.9511 2.2350
H 0.1770 -4.8642 0.8807
O 1.6975 2.1176 -0.8202
H 1.5976 3.8712 0.5407
C -1.5170 -2.5863 -0.7310
C 0.9683 -1.3653 -0.7781
C 0.0297 0.7294 -1.8129
H -1.2493 1.3236 0.4466
H 1.7078 -3.1685 0.1107
H -1.4514 -4.8270 0.5548
C 0.5765 1.6446 -0.7352
F 0.8501 4.7346 2.1934
C -1.3760 -1.3010 -1.2400
N -0.5323 -4.5879 0.2229
H -0.9366 1.1083 -2.1506
C -0.1354 -0.6713 -1.2769
C -0.3239 1.8819 0.4045
H 0.7287 0.7576 -2.6472
H 1.9428 -0.8929 -0.7863
C 0.8378 -2.6469 -0.2670
C -0.4101 -3.2750 -0.2354
C -0.0759 2.7543 1.3931
H -2.2490 -0.7846 -1.6189
SMILES: Nc1ccc(CC(=O)/C=C(/O)C(F)F)cc1

27
C11H11F2NO2
H 2.8312 -0.9890 2.1962
N 1.4754 -3.2097 2.7161
O -1.2271 3.7156 -0.3830
C 0.1796 1.4643 -1.3728
C 1.9422 -0.4319 0.3280
C 1.0175 -0.7464 -0.6686
F -3.7848 1.3422 -0.0254
F -3.9685 3.3181 -0.9367
O 0.8326 2.5115 -1.3175
H 2.5370 0.4683 0.2375
H 2.3658 -3.1333 3.1781
C -3.2504 2.5825 -0.0543
C 2.1101 -1.2518 1.4329
H -0.1803 -3.6273 0.6805
C 0.2603 -1.9047 -0.5197
H -0.2999 3.5819 -0.7064
C 1.3507 -2.4163 1.5748
H 1.7737 0.4396 -2.3077
H -1.7619 0.4884 -0.9930
H -0.4648 -2.1714 -1.2782
C -1.8138 2.5332 -0.4990
C -1.2108 1.4131 -0.9529
H 1.2128 -4.1720 2.5845
C 0.4212 -2.7328 0.5840
H 0.1807 -0.2909 -2.5854
H -3.3525 3.0362 0.9304
C 0.8239 0.1825 -1.8425
SMILES: Nc1ccc(CC(=O)/C=C(\O)C(F)F)cc1